Computed enthalpies of isomers (isolated molecules, 298.15 K):

C8H13NO3 (±2 kJ/mol)

| isomer | ΔH relative to the lowest isomer listed (kJ/mol) |
| --- | --- |
| CC(C)COC(=O)/C=C/C(N)=O | 21 |
| COC/C=C/C(=O)CNC(C)=O | 128 |
| CC#CC(CC(N)=O)(OC)OC | 238 |
| CC(=O)COC(=O)/C=C/N(C)C | 111 |
| CN(C)/C=C/C(=O)CCC(=O)O | 63 |
| CC(=O)C/C=C(/O)CNC(C)=O | 42 |
| CC(=O)/C=C/C(=O)OCN(C)C | 133 |
| CC(=O)NCC(=O)/C=C/CCO | 81 |
| CC(C)(C)/C=C/C(=O)C[N+](=O)[O-] | 363 |
| COCCC(=O)/C=C\NC(C)=O | 90 |
| COC(N)(Cc1ccco1)OC | 179 |
| CCCOC(=O)/C=C\NC(C)=O | 0 |

C12H22N2O (±1 kJ/mol)

| isomer | ΔH relative to the lowest isomer listed (kJ/mol) |
| --- | --- |
| C1CC[C@@H]2NCO[C@@H]3CCCN[C@@]23CC1 | 7 |
| C1CC[C@@H]2NCO[C@@H]3CCCN[C@]23CC1 | 0 |
| C1CC[C@@H]2NCO[C@H]3CCCN[C@]23CC1 | 30 |
| C1CC[C@@H]2NCO[C@H]3CCCN[C@@]23CC1 | 22 |

C7H13N (±0.8 kJ/mol)

| isomer | ΔH relative to the lowest isomer listed (kJ/mol) |
| --- | --- |
| CC/C=N/CC1CC1 | 0 |
| CC/C=N\CC1CC1 | 17 |